## Computed bonds broken and formed (gas phase, 298.15 K, bond dissociation enthalpies in kcal/mol, ±0.5 kcal/mol)

Cc1c[nH]c(Cl)n1 + hydrogen fluoride, F → fluoromethane, CF + Clc1ncc[nH]1: ΔH 18.3 kcal/mol
  broken: C-C in Cc1c[nH]c(Cl)n1 110.4, F-H in hydrogen fluoride, F 136.3
  formed: C-F in fluoromethane, CF 110.3, C-H in Clc1ncc[nH]1 118.1